Geometry (computed, isolated molecules, Å, at the energy minimum):

**C=C[C@@H]1CCC[C@@H](S(C)(=O)=O)[C@H]1C(N)=O, C10H17NO3S**

Rotational constants (GHz): 0.771, 0.459, 0.398

32
C=C[C@@H]1CCC[C@@H](S(C)(=O)=O)[C@H]1C(N)=O C10H17NO3S
H 2.18 -0.73 -1.23
H 2.93 1.13 0.31
H 1.44 -0.36 1.16
O -0.19 -2.37 -0.80
H 0.17 -0.67 -2.45
C 1.48 0.07 -0.95
C 0.37 -1.91 0.18
H -2.85 -1.48 2.76
H -0.05 1.46 0.84
C -2.44 -1.19 1.79
C -0.67 1.17 -1.76
C 2.32 1.26 -0.57
H -3.22 -0.79 1.15
N 0.73 -2.68 1.24
S -1.27 0.08 2.16
H -1.94 -2.04 1.32
H 0.41 -3.64 1.23
C -1.42 0.59 -0.56
H -0.36 2.18 -1.52
H 1.08 0.74 -2.95
H -1.81 -0.40 -0.82
C 2.40 2.42 -1.22
H 3.06 3.20 -0.88
H -2.25 1.23 -0.27
C -0.45 0.47 0.61
H 1.83 2.63 -2.12
H -1.35 1.23 -2.61
H 0.89 -2.24 2.13
C 0.53 0.30 -2.12
O -0.28 -0.47 3.05
C 0.75 -0.44 0.32
O -2.01 1.24 2.55

**C=C[C@@H]1CCC[C@H](S(C)(=O)=O)[C@H]1C(N)=O, C10H17NO3S**

Rotational constants (GHz): 0.820, 0.454, 0.344

32
C=C[C@@H]1CCC[C@H](S(C)(=O)=O)[C@H]1C(N)=O C10H17NO3S
H -1.27 2.93 -1.86
O -2.22 1.24 -0.29
C 1.03 2.26 2.83
C 0.02 0.42 -0.04
C -0.06 0.41 1.50
C -1.04 1.36 -0.59
C -0.17 -1.00 -0.59
H 1.83 1.62 3.19
H -0.23 -2.34 1.83
H 0.87 -0.57 3.16
H 1.85 -1.67 -0.31
C 0.07 1.81 2.03
H -2.28 -1.50 -2.75
H 1.49 -2.65 1.94
H 1.01 0.77 -0.34
C 0.84 -1.97 0.00
H -1.19 -1.34 -0.39
H 1.04 3.29 3.16
O 0.31 -2.39 -2.78
N -0.58 2.35 -1.41
C 0.95 -0.56 2.08
H -1.98 0.26 -2.64
O 0.89 0.02 -2.78
H -1.07 0.06 1.75
C -1.61 -0.69 -3.02
C 0.75 -1.96 1.52
H 1.96 -0.22 1.83
H 0.31 2.23 -1.85
S 0.00 -1.05 -2.39
H 0.67 -2.97 -0.40
H -1.49 -0.65 -4.10
H -0.70 2.50 1.71

**C=C[C@@H]1CCC[C@@H](SC)CC1, C10H18S**

Rotational constants (GHz): 1.934, 0.478, 0.410

29
C=C[C@@H]1CCC[C@@H](SC)CC1 C10H18S
H -3.26 -3.45 -1.62
C -1.99 -1.86 -1.08
C 0.04 1.92 1.00
H -1.87 -1.52 -2.11
H -2.86 0.34 -0.02
H 0.46 -0.93 -1.33
C 0.25 -1.19 -0.29
C -1.26 -1.06 -0.05
H -1.22 0.51 2.03
S 2.69 1.99 0.63
H 0.94 -0.50 1.66
H 0.97 1.24 -0.82
C -1.29 1.19 1.18
H -1.49 -1.49 0.94
H 4.71 1.76 -0.56
H -0.13 2.86 0.46
H -2.04 1.93 1.45
H -1.50 0.89 -0.96
H 0.42 2.20 1.99
C 1.13 1.14 0.26
H 2.19 -0.72 0.46
H -2.89 -3.28 0.18
C 3.72 1.32 -0.69
H 3.81 0.24 -0.62
C -2.76 -2.92 -0.83
H 3.33 1.60 -1.66
H 0.51 -2.25 -0.18
C -1.77 0.39 -0.03
C 1.17 -0.35 0.60